Conformers, computed (gas phase, atoms numbered as in the SMILES, hydrogens last, machine-learned potential, ±0.1 kcal/mol):

CO[C@@](O)(CC(F)F)[Si](C)(C)C

conformer  shape                                                                                       relative energy (kcal/mol)
1          C1-O2-C3-O4 62°; O2-C3-O4-H16 69°; O2-C3-C5-C6 -48°; C3-C5-C6-F7 -178°; O2-C3-Si9-C10 -43°  0.00
2          C1-O2-C3-O4 -57°; O2-C3-O4-H16 -68°; O2-C3-C5-C6 53°; C3-C5-C6-F7 75°; O2-C3-Si9-C10 78°    1.03
3          C1-O2-C3-O4 60°; O2-C3-O4-H16 64°; O2-C3-C5-C6 55°; C3-C5-C6-F7 73°; O2-C3-Si9-C10 86°      1.55
4          C1-O2-C3-O4 -62°; O2-C3-O4-H16 -64°; O2-C3-C5-C6 173°; C3-C5-C6-F7 162°; O2-C3-Si9-C10 49°  1.86
5          C1-O2-C3-O4 -59°; O2-C3-O4-H16 -64°; O2-C3-C5-C6 61°; C3-C5-C6-F7 60°; O2-C3-Si9-C10 -167°  3.13

CO[C@@](O)(CC(F)F)c1ccncc1

conformer  shape                                                                                       relative energy (kcal/mol)
1          C1-O2-C3-O4 57°; O2-C3-O4-H18 72°; O2-C3-C5-C6 -51°; C3-C5-C6-F7 -61°; O2-C3-C9-C10 141°    0.00
2          C1-O2-C3-O4 58°; O2-C3-O4-H18 76°; O2-C3-C5-C6 -172°; C3-C5-C6-F7 -166°; O2-C3-C9-C10 137°  2.04
3          C1-O2-C3-O4 -62°; O2-C3-O4-H18 -61°; O2-C3-C5-C6 62°; C3-C5-C6-F7 -70°; O2-C3-C9-C10 161°   2.89
4          C1-O2-C3-O4 56°; O2-C3-O4-H18 65°; O2-C3-C5-C6 -55°; C3-C5-C6-F7 -44°; O2-C3-C9-C10 141°    3.35
5          C1-O2-C3-O4 53°; O2-C3-O4-H18 65°; O2-C3-C5-C6 53°; C3-C5-C6-F7 -168°; O2-C3-C9-C10 154°    3.42

CO[C@@](O)(CC(N)=O)C1CC1

conformer  shape                                                                                                                         relative energy (kcal/mol)
1          C1-O2-C3-O4 59°; O2-C3-O4-H15 78°; O2-C3-C5-C6 -60°; C3-C5-C6-N7 126°; C5-C6-N7-H18 -15°; hydrogen bond O4-H···O8 1.87 Å      0.00
2          C1-O2-C3-O4 59°; O2-C3-O4-H15 141°; O2-C3-C5-C6 -171°; C3-C5-C6-N7 -131°; C5-C6-N7-H18 -179°; hydrogen bond O4-H···O8 1.84 Å  2.56
3          C1-O2-C3-O4 62°; O2-C3-O4-H15 73°; O2-C3-C5-C6 -56°; C3-C5-C6-N7 124°; C5-C6-N7-H18 -17°; hydrogen bond O4-H···O8 1.90 Å      2.92
4          C1-O2-C3-O4 24°; O2-C3-O4-H15 77°; O2-C3-C5-C6 -62°; C3-C5-C6-N7 133°; C5-C6-N7-H18 -13°; hydrogen bond O4-H···O8 1.84 Å      3.01
5          C1-O2-C3-O4 -63°; O2-C3-O4-H15 -69°; O2-C3-C5-C6 169°; C3-C5-C6-N7 59°; C5-C6-N7-H18 -15°; hydrogen bond N7-H···O4 2.11 Å     3.30

CO[C@@](O)(CC(N)=O)[C@@H]1CO1

conformer  shape                                                                                                                                                      relative energy (kcal/mol)
1          C1-O2-C3-O4 60°; O2-C3-O4-H15 -94°; O2-C3-C5-C6 179°; C3-C5-C6-N7 78°; C5-C6-N7-H18 -21°; hydrogen bond O4-H···O11 2.04 Å                                  0.00
2          C1-O2-C3-O4 58°; O2-C3-O4-H15 77°; O2-C3-C5-C6 -61°; C3-C5-C6-N7 127°; C5-C6-N7-H18 -15°; hydrogen bond O4-H···O8 1.88 Å                                   0.01
3          C1-O2-C3-O4 59°; O2-C3-O4-H15 -94°; O2-C3-C5-C6 66°; C3-C5-C6-N7 -79°; C5-C6-N7-H18 170°; hydrogen bond O4-H···O11 2.04 Å; hydrogen bond N7-H···O2 2.29 Å  0.17
4          C1-O2-C3-O4 -55°; O2-C3-O4-H15 -77°; O2-C3-C5-C6 62°; C3-C5-C6-N7 -39°; C5-C6-N7-H18 9°; hydrogen bond O4-H···O11 2.08 Å; hydrogen bond N7-H···O2 2.03 Å   0.51
5          C1-O2-C3-O4 55°; O2-C3-O4-H15 75°; O2-C3-C5-C6 -61°; C3-C5-C6-N7 133°; C5-C6-N7-H18 -176°; hydrogen bond O4-H···O8 1.84 Å                                  0.73

CO[C@@](O)(CC(N)=O)Cc1ccccc1

conformer  shape                                                                                                                       relative energy (kcal/mol)
1          C1-O2-C3-O4 56°; O2-C3-O4-H19 77°; O2-C3-C5-C6 -60°; C3-C5-C6-N7 129°; C5-C6-N7-H22 -174°; hydrogen bond O4-H···O8 1.86 Å   0.00
2          C1-O2-C3-O4 48°; O2-C3-O4-H19 76°; O2-C3-C5-C6 -60°; C3-C5-C6-N7 129°; C5-C6-N7-H22 -174°; hydrogen bond O4-H···O8 1.86 Å   0.12
3          C1-O2-C3-O4 -60°; O2-C3-O4-H19 -69°; O2-C3-C5-C6 170°; C3-C5-C6-N7 60°; C5-C6-N7-H22 -174°; hydrogen bond N7-H···O4 2.10 Å  1.76
4          C1-O2-C3-O4 -53°; O2-C3-O4-H19 -71°; O2-C3-C5-C6 62°; C3-C5-C6-N7 -44°; C5-C6-N7-H22 176°; hydrogen bond N7-H···O2 2.03 Å   2.35
5          C1-O2-C3-O4 -59°; O2-C3-O4-H19 94°; O2-C3-C5-C6 -78°; C3-C5-C6-N7 143°; C5-C6-N7-H22 1°; hydrogen bond O4-H···O8 1.82 Å     2.54

CO[C@@](O)(CC(N)=O)c1ccco1

conformer  shape                                                                                                                        relative energy (kcal/mol)
1          C1-O2-C3-O4 60°; O2-C3-O4-H17 78°; O2-C3-C5-C6 -61°; C3-C5-C6-N7 127°; C5-C6-N7-H20 -14°; hydrogen bond O4-H···O8 1.87 Å     0.00
2          C1-O2-C3-O4 60°; O2-C3-O4-H17 149°; O2-C3-C5-C6 -177°; C3-C5-C6-N7 -129°; C5-C6-N7-H20 177°; hydrogen bond O4-H···O8 1.86 Å  1.73
3          C1-O2-C3-O4 43°; O2-C3-O4-H17 80°; O2-C3-C5-C6 -64°; C3-C5-C6-N7 131°; C5-C6-N7-H20 -175°; hydrogen bond O4-H···O8 1.84 Å    2.13